Isomers (calculated, gas phase, 298.15 K)

C12H13NO (±0.6 kcal/mol):

isomer	enthalpy above the lowest of these (kcal/mol)
CCOc1ccc2ccc(N)cc2c1	0.0
Nc1cccc2cccc(CCO)c12	1.3
CN(C)c1cccc2ccc(O)cc12	7.8
CCOCc1cccc2cnccc12	11.7
C=CC/C=C/c1cccc(C(N)=O)c1	14.1
NCc1cccc(Cc2ccco2)c1	19.9
OCc1c[nH]c2cc(C3CC3)ccc12	23.4
C#Cc1cccc(NC(=O)CCC)c1	29.6
CC(=O)CC#CCc1ccc(N)cc1	39.3
CC#C[C@H](C=O)Cc1ccc(N)cc1	44.1
C#CN1CCO[C@H](c2ccccc2)C1	63.1
C#CCC/C(Cc1ccccc1)=N\O	76.4

C20H35NO2 (±1 kcal/mol):

isomer	enthalpy above the lowest of these (kcal/mol)
CC(=O)N[C@H]1CCCC[C@H]2C[C@H]([C@H](C)CC=O)CCCC[C@H]2C1	0.0
CC[C@H]1C[C@@H](CC[C@H]2C[C@H]3CCCO[C@@H]23)CCC[C@@H]1NC(C)=O	6.4
CCO[C@@]12CCC[C@]1(OC[C@H]1NCC[C@@H]3CCCC[C@@H]31)CCC2	9.7
C1CCC[C@H]2C[C@H](OC[C@]34CCCN[C@H]3COC4)CC[C@H]2CC1	21.6

C4H5NOS2 (±0.4 kcal/mol):

isomer	enthalpy above the lowest of these (kcal/mol)
C[S@](=O)C(=S)CC#N	0.0
C[S@](=O)CC(=S)C#N	1.9

C7H10N2O (±0.5 kcal/mol):

isomer	enthalpy above the lowest of these (kcal/mol)
NCc1coc(C2CC2)n1	0.0
NCc1nc(C2CC2)co1	0.2